## Calculated heats of reaction (isolated molecules, 298.15 K, ±3 kJ/mol)

| reaction | heat of reaction (kJ/mol) | Gibbs energy of reaction (kJ/mol) | log10 K |
| --- | --- | --- | --- |
| NCc1ncc(Br)cn1 + ClCl (chlorine) → NCc1ncc(Br)c(Cl)n1 + Cl (hydrogen chloride) | -122.7 | -120.0 | 21.0 |
| NCc1ncc(Br)cn1 + ClCl (chlorine) → NC(Cl)c1ncc(Br)cn1 + Cl (hydrogen chloride) | -141.1 | -137.2 | 24.0 |
| NCc1ncc(Br)cn1 + C (methane) → CN (methylamine) + Cc1ncc(Br)cn1 | 16.8 | 7.0 | -1.2 |
| NCc1ncc(Br)cn1 + O[N+](=O)[O-] (nitric acid) → NCc1ncc(Br)c([N+](=O)[O-])n1 + O (water) | -94.4 | -89.8 | 15.7 |
| NCc1ncc(Br)cn1 + Cl (hydrogen chloride) → NCc1ncc(Cl)cn1 + Br (hydrogen bromide) | 5.3 | 5.4 | -0.9 |
| C=CC=C(C=O)NC(C)=O + C#N (hydrogen cyanide) → C=CC=C(NC(C)=O)C(O)C#N | -43.2 | 4.9 | -0.9 |
| C=CC=C(C=O)NC(C)=O + Cl (hydrogen chloride) → C=CC(Cl)C(C=O)NC(C)=O | -20.5 | 24.1 | -4.2 |
| C=CC=C(C=O)NC(C)=O + [H][H] (hydrogen) → C=CC=C(CO)NC(C)=O | -60.4 | -23.2 | 4.1 |
| C=CC=C(C=O)NC(C)=O + O (water) → C=CC=C(NC(C)=O)C(O)O | -9.0 | 39.8 | -7.0 |
| C=CC=C(C=O)NC(C)=O + CO (methanol) → C=CC=C(NC(C)=O)C(O)OC | -34.6 | 20.1 | -3.5 |
| C=CC=C(C=O)NC(C)=O + NO (hydroxylamine) → C=CC=C(C=NO)NC(C)=O + O (water) | -51.5 | -46.2 | 8.1 |
| C=CC=C(C=O)NC(C)=O + OO (hydrogen peroxide) → C=CC=C(NC(C)=O)C(=O)O + O (water) | -352.3 | -346.5 | 60.7 |
| C=CC=C(C=O)NC(C)=O + O (water) → C=CCC(O)(C=O)NC(C)=O | -27.1 | 20.6 | -3.6 |
| CCCNC(=O)OCC=O + ClCl (chlorine) → CCC(Cl)NC(=O)OCC=O + Cl (hydrogen chloride) | -133.0 | -130.2 | 22.8 |
| CCCNC(=O)OCC=O + NO (hydroxylamine) → CCCNC(=O)OCC=NO + O (water) | -55.1 | -50.6 | 8.9 |
| CCCNC(=O)OCC=O + O (water) → CCCN + O=CCOC(=O)O | 43.7 | 37.7 | -6.6 |
| CCCNC(=O)OCC=O + O (water) → CCCNC(=O)OCC(O)O | -43.8 | 6.0 | -1.0 |
| CCCNC(=O)OCC=O + [H][H] (hydrogen) → CCCNC(=O)OCCO | -86.1 | -48.8 | 8.5 |
| CCCNC(=O)OCC=O + ClCl (chlorine) → CCCNC(=O)OC(Cl)C=O + Cl (hydrogen chloride) | -114.3 | -115.2 | 20.2 |
| CCCNC(=O)OCC=O + O (water) → CCCNC(=O)O + O=CCO | 2.7 | -5.2 | 0.9 |
| CCCNC(=O)OCC=O + CO (methanol) → CCCNC(=O)OCC(O)OC | -52.4 | -1.5 | 0.3 |
| CC(C)(C)CC=Cc1cccc(S)c1 + O[N+](=O)[O-] (nitric acid) → CC(C)(C)CC=Cc1cc(S)ccc1[N+](=O)[O-] + O (water) | -115.9 | -106.7 | 18.7 |
| CC(C)(C)CC=Cc1cccc(S)c1 + O (water) → CC(C)(C)CC(O)Cc1cccc(S)c1 | -31.9 | 18.4 | -3.2 |
| CC(C)(C)CC=Cc1cccc(S)c1 + ClCl (chlorine) → CC(C)(C)CC=Cc1cc(S)ccc1Cl + Cl (hydrogen chloride) | -120.3 | -117.2 | 20.5 |
| CC(C)(C)CC=Cc1cccc(S)c1 + C (methane) → C=Cc1cccc(S)c1 + CCC(C)(C)C | 26.4 | 15.6 | -2.7 |
| CC(C)(C)CC=Cc1cccc(S)c1 + BrBr (bromine) → CC(C)(C)CC(Br)C(Br)c1cccc(S)c1 | -100.0 | -47.2 | 8.3 |
| CC(C)(C)CC=Cc1cccc(S)c1 + C (methane) → CC (ethane) + CC(C)CC=Cc1cccc(S)c1 | 21.1 | 14.6 | -2.6 |
| CC(C)(C)CC=Cc1cccc(S)c1 + Cl (hydrogen chloride) → CC(C)(C)CC(Cl)Cc1cccc(S)c1 | -49.7 | -1.1 | 0.2 |
| CC(C)(C)CC=Cc1cccc(S)c1 + ClCl (chlorine) → CC(C)(C)CC=Cc1cccc(S)c1Cl + Cl (hydrogen chloride) | -120.0 | -115.0 | 20.1 |
| C#CC1CC(C=O)CCC1=O + ClCl (chlorine) → C#CC1CC(C=O)C(Cl)CC1=O + Cl (hydrogen chloride) | -124.5 | -119.6 | 21.0 |
| C#CC1CC(C=O)CCC1=O + ClCl (chlorine) → C#CC1CC(C=O)CC(Cl)C1=O + Cl (hydrogen chloride) | -113.6 | -111.3 | 19.5 |
| C#CC1CC(C=O)CCC1=O + [H][H] (hydrogen) → C=CC1CC(C=O)CCC1=O | -171.8 | -134.6 | 23.6 |
| C#CC1CC(C=O)CCC1=O + NO (hydroxylamine) → C#CC1CC(C=O)CCC1=NO + O (water) | -48.8 | -41.7 | 7.3 |
| C#CC1CC(C=O)CCC1=O + CN (methylamine) → C#CC1CC(C=NC)CCC1=O + O (water) | -23.4 | -17.4 | 3.0 |
| C#CC1CC(C=O)CCC1=O + O (water) → C#CC1CC(C(O)O)CCC1=O | -32.2 | 16.2 | -2.8 |
| C#CC1CC(C=O)CCC1=O + C (methane) → C#C (acetylene) + CC1CC(C=O)CCC1=O | 19.4 | 20.5 | -3.6 |
| C#CC1CC(C=O)CCC1=O + CO (methanol) → C#CC1CC(C(O)OC)CCC1=O | -53.1 | 0.8 | -0.1 |